Conformers of COc1ccc(S(C)(=O)=O)nn1 (computed, isolated molecules, atoms numbered as in the SMILES, hydrogens last, from a machine-learned potential, ±0.1 kcal/mol)

conformer: shape | energy above the lowest (kcal/mol)
1: C1-O2-C3-C4 -180°; C5-C6-S7-C8 -139° | 0.00
2: C1-O2-C3-C4 -180°; C5-C6-S7-C8 148° | 0.00
3: C1-O2-C3-C4 -179°; C5-C6-S7-C8 170° | 0.16
4: C1-O2-C3-C4 -1°; C5-C6-S7-C8 -140° | 5.01
5: C1-O2-C3-C4 1°; C5-C6-S7-C8 170° | 5.37